**Conformers, calculated (isolated molecules, atoms numbered as in the SMILES, hydrogens last, from a machine-learned potential, ±0.1 kcal/mol)**

OC/C(=N/O)n1cnnn1:

conformer,shape,ΔE (kcal/mol)
1,H11-O1-C2-C3 -74°; O1-C2-C3-N4 -117°; C3-N4-O5-H14 -180°; C2-C3-N6-C7 -180°; hydrogen bond O1-H···N10 2.23 Å,0.00
2,H11-O1-C2-C3 3°; O1-C2-C3-N4 -1°; C3-N4-O5-H14 179°; C2-C3-N6-C7 -178°; hydrogen bond O1-H···N4 2.05 Å,2.00
3,H11-O1-C2-C3 -70°; O1-C2-C3-N4 119°; C3-N4-O5-H14 -4°; C2-C3-N6-C7 7°; hydrogen bond O5-H···N10 1.80 Å,4.02
4,H11-O1-C2-C3 180°; O1-C2-C3-N4 0°; C3-N4-O5-H14 -180°; C2-C3-N6-C7 -179°,5.21
5,H11-O1-C2-C3 -1°; O1-C2-C3-N4 1°; C3-N4-O5-H14 -1°; C2-C3-N6-C7 1°; hydrogen bond O1-H···N4 2.03 Å; hydrogen bond O5-H···N10 1.82 Å,5.92

OC/C(=N\O)n1cnnn1:

conformer,shape,ΔE (kcal/mol)
1,H11-O1-C2-C3 70°; O1-C2-C3-N4 122°; C3-N4-O5-H14 -178°; C2-C3-N6-C7 179°; hydrogen bond O1-H···N10 2.17 Å,0.00
2,H11-O1-C2-C3 63°; O1-C2-C3-N4 -62°; C3-N4-O5-H14 -179°; C2-C3-N6-C7 -173°; hydrogen bond O1-H···O5 2.15 Å,1.51
3,H11-O1-C2-C3 -74°; O1-C2-C3-N4 108°; C3-N4-O5-H14 179°; C2-C3-N6-C7 29°,4.88
4,H11-O1-C2-C3 76°; O1-C2-C3-N4 40°; C3-N4-O5-H14 -18°; C2-C3-N6-C7 -160°; hydrogen bond O5-H···O1 1.83 Å,5.02

CC(=O)C/C=N/OC(=O)CP(C)C:

conformer,shape,ΔE (kcal/mol)
1,C1-C2-C4-C5 176°; C2-C4-C5-N6 -124°; C5-N6-O7-C8 -178°; N6-O7-C8-O9 -4°; O7-C8-C10-P11 -97°,0.00
2,C1-C2-C4-C5 -169°; C2-C4-C5-N6 128°; C5-N6-O7-C8 177°; N6-O7-C8-O9 -3°; O7-C8-C10-P11 -98°,0.11
3,C1-C2-C4-C5 85°; C2-C4-C5-N6 -101°; C5-N6-O7-C8 -166°; N6-O7-C8-O9 1°; O7-C8-C10-P11 -96°,0.56
4,C1-C2-C4-C5 -179°; C2-C4-C5-N6 -125°; C5-N6-O7-C8 176°; N6-O7-C8-O9 -179°; O7-C8-C10-P11 -83°,1.87
5,C1-C2-C4-C5 168°; C2-C4-C5-N6 -129°; C5-N6-O7-C8 178°; N6-O7-C8-O9 0°; O7-C8-C10-P11 90°,2.09

C[Si](C)(C)C/C=N/O:

conformer,shape,ΔE (kcal/mol)
1,C1-Si2-C5-C6 58°; Si2-C5-C6-N7 106°; C6-N7-O8-H21 -178°,0.00
2,C1-Si2-C5-C6 -62°; Si2-C5-C6-N7 0°; C6-N7-O8-H21 180°,0.74